Reaction thermochemistry (computed, gas phase, 298.15 K, machine-learned potential, ±0.5 kcal/mol)

reaction: type | reaction enthalpy (kcal/mol) | ΔG (kcal/mol)
C=CCC1=CC1C + Cl -> CC1C=C1CCCCl: addition of hydrogen chloride to the C=C bond | -15.7 | -4.6
C=CCC1=CC1C + BrBr -> C=CCC1(Br)C(C)C1Br: addition of bromine to the C=C bond | -49.4 | -37.0
C=CCC1=CC1CN + ClCl -> C=CC(Cl)C1=CC1CN + Cl: chlorination of a saturated carbon | -27.6 | -27.3
C=CCC1=CC1CN + [H][H] -> CCCC1=CC1CN: hydrogenation of the C=C bond | -30.3 | -22.1